Bond strengths (computed, isolated molecules, 298.15 K, ±1.8 kJ/mol)

CCC(O)CCO:

| bond | radicals formed | bond dissociation enthalpy (kJ/mol) |
| --- | --- | --- |
| C-C | [CH3] + [CH2]C(O)CCO | 377 |
| C-C | [CH2]C + O[CH]CCO | 353 |
| C-O | CC[CH]CCO + [OH] | 406 |
| C-C | CC[CH]O + [CH2]CO | 370 |
| C-C | [CH2]C(O)CC + [CH2]O | 370 |
| C-O | [CH2]CC(O)CC + [OH] | 397 |
| C-H | [CH2]CC(O)CCO + [H] | 420 |
| C-H | C[CH]C(O)CCO + [H] | 414 |
| C-H | CC[C](O)CCO + [H] | 387 |
| O-H | CCC([O])CCO + [H] | 442 |
| C-H | CCC(O)[CH]CO + [H] | 422 |
| C-H | CCC(O)C[CH]O + [H] | 391 |
| O-H | CCC(O)CC[O] + [H] | 440 |

CCC(O)CN=[N+]=[N-]:

| bond | radicals formed | bond dissociation enthalpy (kJ/mol) |
| --- | --- | --- |
| C-C | [CH3] + [CH2]C(O)CN=[N+]=[N-] | 380 |
| C-C | [CH2]C + [N-]=[N+]=NC[CH]O | 364 |
| C-O | CC[CH]CN=[N+]=[N-] + [OH] | 406 |
| C-C | CC[CH]O + [CH2]N=[N+]=[N-] | 335 |
| C-N | [CH2]C(O)CC + [N]=[N+]=[N-] | 310 |
| C-H | [CH2]CC(O)CN=[N+]=[N-] + [H] | 426 |
| C-H | C[CH]C(O)CN=[N+]=[N-] + [H] | 419 |
| C-H | CC[C](O)CN=[N+]=[N-] + [H] | 397 |
| O-H | CCC([O])CN=[N+]=[N-] + [H] | 449 |
| C-H | CCC(O)[CH]N=[N+]=[N-] + [H] | 387 |

CCC(O)COC:

| bond | radicals formed | bond dissociation enthalpy (kJ/mol) |
| --- | --- | --- |
| C-C | [CH3] + [CH2]C(O)COC | 379 |
| C-C | [CH2]C + COC[CH]O | 362 |
| C-O | CC[CH]COC + [OH] | 411 |
| C-C | CC[CH]O + [CH2]OC | 358 |
| C-O | [CH2]C(O)CC + C[O] | 368 |
| C-O | CCC(O)C[O] + [CH3] | 352 |
| C-H | [CH2]CC(O)COC + [H] | 424 |
| C-H | C[CH]C(O)COC + [H] | 420 |
| C-H | CC[C](O)COC + [H] | 396 |
| O-H | CCC([O])COC + [H] | 452 |
| C-H | CCC(O)[CH]OC + [H] | 404 |
| C-H | [CH2]OCC(O)CC + [H] | 404 |